## Bond strengths (calculated, gas phase, 298.15 K, from a machine-learned potential, ±0.5 kcal/mol)

### C#Cc1ccc(SC)[nH]1

bond	radicals formed	bond dissociation enthalpy (kcal/mol)
C-S	C#Cc1ccc([S])[nH]1 + methyl radical ([CH3])	56.1
N-H	C#CC1=CC=C(SC)[N]1 + hydrogen atom ([H])	84.6
C-S	C#Cc1cc[c][nH]1 + C[S]	92.4
C-H	C#Cc1ccc(S[CH2])[nH]1 + hydrogen atom ([H])	93.9
C-H	[C]#Cc1ccc(SC)[nH]1 + hydrogen atom ([H])	118.5
C-H	C#Cc1c[c]c(SC)[nH]1 + hydrogen atom ([H])	119.7
C-H	C#Cc1[c]cc(SC)[nH]1 + hydrogen atom ([H])	119.9
C-C	[C]#C + CSc1cc[c][nH]1	145.5

### O=C(C[SiH3])SCF

bond	radicals formed	bond dissociation enthalpy (kcal/mol)
C-S	O=[C]C[SiH3] + FC[S]	73.8
C-S	O=C([S])C[SiH3] + [CH2]F	77.1
C-C	O=[C]SCF + [CH2][SiH3]	81.7
C-Si	[CH2]C(=O)SCF + [SiH3]	83.2
Si-H	O=C(C[SiH2])SCF + hydrogen atom ([H])	92.4
C-H	O=C([CH][SiH3])SCF + hydrogen atom ([H])	95.3
C-H	O=C(C[SiH3])S[CH]F + hydrogen atom ([H])	98.9
C-F	[CH2]SC(=O)C[SiH3] + fluorine atom ([F])	104.3